Computed bond dissociation enthalpy by substituent (gas phase, 298.15 K, from a machine-learned potential, ±0.5 kcal/mol):

substituent	molecule	product	bond dissociation enthalpy (kcal/mol)
bromo	NCCCCCCBr	[CH2]CCCN + [CH2]CBr	87.3
methylthio	CSCCCCCCN	[CH2]CSC + [CH2]CCCN	88.1
mercapto	NCCCCCCS	[CH2]CCCN + [CH2]CS	88.1
tert-butyl	CC(C)(C)CCCCCCN	[CH2]CC(C)(C)C + [CH2]CCCN	88.1
ethyl	CCCCCCCCN	[CH2]CCC + [CH2]CCCN	88.2
cyclopropyl	NCCCCCCC1CC1	[CH2]CCCN + [CH2]CC1CC1	88.3
methylsulfonyl	CS(=O)(=O)CCCCCCN	[CH2]CS(C)(=O)=O + [CH2]CCCN	88.4
dimethylamino	CN(C)CCCCCCN	[CH2]CN(C)C + [CH2]CCCN	88.4
isopropyl	CC(C)CCCCCCN	[CH2]CC(C)C + [CH2]CCCN	88.5
aminomethyl	NCCCCCCCN	[CH2]CCN + [CH2]CCCN	88.6
carboxy	NCCCCCCC(=O)O	[CH2]CCCN + [CH2]CC(=O)O	88.8
hydroxymethyl	NCCCCCCCO	[CH2]CCCN + [CH2]CCO	88.8
acetyl	CC(=O)CCCCCCN	[CH2]CC(C)=O + [CH2]CCCN	88.9
methyl	CCCCCCCN	[CH2]CC + [CH2]CCCN	88.9
methoxycarbonyl	COC(=O)CCCCCCN	[CH2]CC(=O)OC + [CH2]CCCN	88.9
formyl	NCCCCCCC=O	[CH2]CCCN + [CH2]CC=O	88.9
chloro	NCCCCCCCl	[CH2]CCCN + [CH2]CCl	89.0
vinyl	C=CCCCCCCN	[CH2]CC=C + [CH2]CCCN	89.0
carbamoyl	NCCCCCCC(N)=O	[CH2]CCCN + [CH2]CC(N)=O	89.0
amino	NCCCCCCN	[CH2]CN + [CH2]CCCN	89.1
benzyl	NCCCCCCCc1ccccc1	[CH2]CCCN + [CH2]CCc1ccccc1	89.3
phenyl	NCCCCCCc1ccccc1	[CH2]CCCN + [CH2]Cc1ccccc1	89.4
fluoro	NCCCCCCF	[CH2]CCCN + [CH2]CF	89.8
methoxy	COCCCCCCN	[CH2]COC + [CH2]CCCN	89.9
trifluoromethyl	NCCCCCCC(F)(F)F	[CH2]CCCN + [CH2]CC(F)(F)F	90.1
ethynyl	C#CCCCCCCN	C#CC[CH2] + [CH2]CCCN	90.2
acetoxy	CC(=O)OCCCCCCN	[CH2]COC(C)=O + [CH2]CCCN	90.3
cyano	N#CCCCCCCN	[CH2]CC#N + [CH2]CCCN	90.7
nitro	NCCCCCC[N+](=O)[O-]	[CH2]CCCN + [CH2]C[N+](=O)[O-]	90.9
hydroxy	NCCCCCCO	[CH2]CCCN + [CH2]CO	91.5
acetamido	CC(=O)NCCCCCCN	[CH2]CNC(C)=O + [CH2]CCCN	92.2